**Calculated acidities (isolated molecules, 298.15 K, ±2 kJ/mol)**

CC(=O)ON(C(=O)O)C1CO1:

ion formed: atom | deprotonation enthalpy (kJ/mol)
- CC(=O)ON(C(=O)[O-])C1CO1: O | 1355.6
- [CH2-]C(=O)ON(C(=O)O)C1CO1: C | 1487.6

CC(NC(=O)CBr)n1nnnc1C(=O)OC(C#N)S(C)(=O)=O:

- CC(NC(=O)CBr)n1nnnc1C(=O)O[C-](C#N)S(C)(=O)=O: C | 1329.7
- CC([N-]C(=O)CBr)n1nnnc1C(=O)OC(C#N)S(C)(=O)=O: N | 1361.3
- [CH2-]S(=O)(=O)C(C#N)OC(=O)c1nnnn1C(C)NC(=O)CBr: C | 1385.8
- CC(NC(=O)[CH-]Br)n1nnnc1C(=O)OC(C#N)S(C)(=O)=O: C | 1422.8

COC(=O)c1ccc2c(S)c[nH]c2c1:

- COC(=O)c1ccc2c(S)c[n-]c2c1: N | 1404.2